# Tautomeric equilibria, computed (isolated molecules, 298.15 K, ±0.5 kcal/mol)

tautomer A: tautomer B, ΔH (A to B) (kcal/mol), ΔG (A to B) (kcal/mol)
- OC1=NCCC(C(F)(F)F)C1: O=C1CC(C(F)(F)F)CCN1, -9.0, -9.3
- OC1=CC(C(F)(F)F)CCN1: O=C1CC(C(F)(F)F)CCN1, -20.1, -20.3
- [O-][N+](O)=COC=[N+]([O-])O: O=[N+]([O-])COC[N+](=O)[O-], -32.6, -31.8
- O=[N+]([O-])COC=[N+]([O-])O: O=[N+]([O-])COC[N+](=O)[O-], -14.1, -13.5
- O=P(O)(O)OC=C(O)OCC(F)(F)F: O=C(COP(=O)(O)O)OCC(F)(F)F, -23.8, -23.7
- C=C(O)OC1CCCC(S(C)(=O)=O)O1: CC(=O)OC1CCCC(S(C)(=O)=O)O1, -26.4, -26.6
- CC=C1NC=CC=C1CN: CCc1ncccc1CN, -19.5, -19.1
- OC(O)=CC(=CF)C1CC1: O=C(O)CC(=CF)C1CC1, -20.4, -20.9
- COC1=CC(C#N)C(=O)C=C1: COc1ccc(O)c(C#N)c1, -23.6, -23.1
- CN(C)c1nc2c([nH]1)=CCC(=O)C=2: CN(C)c1nc2ccc(O)cc2[nH]1, -16.3, -15.3
- CN(C)C1=NC2=CCC(O)=CC2=N1: CN(C)c1nc2ccc(O)cc2[nH]1, -17.6, -17.2
- CN(C)c1nc2c([nH]1)CC(=O)C=C2: CN(C)c1nc2ccc(O)cc2[nH]1, -14.0, -13.6
- CN(C)c1nc2cc(O)ccc2[nH]1: CN(C)c1nc2ccc(O)cc2[nH]1, 0.1, 0.2